Calculated geometry (gas phase, Å, at the energy minimum)

CN[C@@H]1C[C@@]2(C)COC[C@@H]2CN1, C9H18N2O:

30
CN[C@@H]1C[C@@]2(C)COC[C@@H]2CN1
C -2.10 -2.08 -1.88
N -0.86 -1.55 -1.33
C -0.77 -0.11 -1.43
C 0.68 0.36 -1.20
C 1.08 0.35 0.27
C 1.30 -1.07 0.81
C 2.28 1.20 0.68
O 2.07 1.48 2.07
C 0.68 1.33 2.38
C 0.00 1.13 1.04
C -1.36 0.49 0.89
N -1.76 0.47 -0.52
H -2.27 -1.78 -2.92
H -2.94 -1.73 -1.29
H -2.07 -3.17 -1.83
H -0.07 -1.97 -1.80
H -1.08 0.23 -2.43
H 0.76 1.39 -1.58
H 1.36 -0.25 -1.80
H 0.40 -1.67 0.78
H 1.69 -1.04 1.82
H 2.05 -1.56 0.18
H 2.31 2.13 0.11
H 3.23 0.69 0.58
H 0.34 2.23 2.90
H 0.54 0.47 3.05
H -0.06 2.12 0.57
H -1.36 -0.53 1.27
H -2.13 1.04 1.44
H -1.96 1.42 -0.82

Rotational constants (GHz): 1.954, 0.651, 0.591

CN[C@@H]1C[C@]2(C)COC[C@@H]2CN1, C9H18N2O:

30
CN[C@@H]1C[C@]2(C)COC[C@@H]2CN1
C 3.08 0.66 -2.00
N 2.41 0.81 -0.71
C 1.03 0.37 -0.73
C 0.30 0.91 0.49
C -1.14 0.40 0.59
C -2.07 1.14 -0.35
C -1.61 0.48 2.04
O -0.97 -0.59 2.72
C -0.76 -1.65 1.78
C -1.18 -1.13 0.40
C -0.32 -1.63 -0.76
N 1.03 -1.09 -0.79
H 2.57 1.20 -2.81
H 3.11 -0.39 -2.27
H 4.10 1.03 -1.92
H 2.45 1.77 -0.40
H 0.51 0.71 -1.65
H 0.86 0.60 1.38
H 0.29 2.00 0.47
H -3.09 0.76 -0.26
H -1.76 1.02 -1.39
H -2.08 2.20 -0.13
H -2.70 0.38 2.09
H -1.32 1.41 2.54
H -1.34 -2.53 2.08
H 0.30 -1.92 1.81
H -2.22 -1.42 0.22
H -0.81 -1.36 -1.70
H -0.26 -2.72 -0.74
H 1.58 -1.42 -0.01

Rotational constants (GHz): 1.631, 0.647, 0.610

CN[C@@H]1C[C@]2(C)COC[C@H]2CN1, C9H18N2O:

30
CN[C@@H]1C[C@]2(C)COC[C@H]2CN1
C 0.02 -0.64 -3.77
N -0.14 0.39 -2.75
C -0.18 -0.10 -1.40
C -0.52 1.06 -0.46
C -0.49 0.60 0.99
C -1.64 -0.36 1.29
C -0.48 1.68 2.07
O 0.12 1.04 3.21
C 0.90 -0.08 2.78
C 0.90 0.01 1.27
C 1.18 -1.18 0.38
N 1.11 -0.70 -1.00
H -0.02 -0.18 -4.75
H 0.95 -1.21 -3.70
H -0.82 -1.34 -3.69
H 0.63 1.06 -2.83
H -0.99 -0.84 -1.37
H -1.50 1.45 -0.75
H 0.22 1.85 -0.62
H -2.59 0.12 1.05
H -1.66 -0.62 2.35
H -1.59 -1.28 0.72
H 0.13 2.53 1.76
H -1.47 2.02 2.36
H 0.44 -1.01 3.14
H 1.90 -0.00 3.21
H 1.62 0.78 0.98
H 2.18 -1.57 0.56
H 0.47 -1.99 0.60
H 1.32 -1.46 -1.63

Rotational constants (GHz): 2.112, 0.584, 0.527

CN[C@@H]1C[C@@]2(Cc3nnns3)N[C@@H](NC(=O)[C@@H]3NCC[C@@H]3C)C[C@@H]12, C15H25N7OS:

49
CN[C@@H]1C[C@@]2(Cc3nnns3)N[C@@H](NC(=O)[C@@H]3NCC[C@@H]3C)C[C@@H]12
C 1.15 -4.13 -1.75
N 0.48 -3.99 -0.47
C 0.08 -2.62 -0.22
C 1.26 -1.72 0.20
C 0.65 -1.59 1.63
C 1.51 -2.17 2.74
C 2.71 -1.32 3.00
N 3.89 -1.59 2.50
N 4.80 -0.64 2.84
N 4.37 0.31 3.57
S 2.74 0.12 3.90
N 0.06 -0.31 2.02
C -1.21 -0.13 1.35
N -1.10 0.39 -0.02
C -0.55 1.60 -0.26
O -0.07 2.28 0.64
C -0.58 2.07 -1.70
N 0.60 2.90 -1.97
C 0.13 4.16 -2.56
C -1.26 4.37 -1.98
C -1.83 2.95 -2.01
C -3.03 2.75 -1.10
C -1.78 -1.55 1.32
C -0.56 -2.46 1.18
H 1.39 -5.18 -1.92
H 0.55 -3.77 -2.60
H 2.08 -3.57 -1.73
H -0.34 -4.58 -0.45
H -0.53 -2.21 -1.04
H 1.36 -0.78 -0.33
H 2.22 -2.24 0.19
H 0.90 -2.24 3.64
H 1.86 -3.16 2.46
H 0.66 0.49 1.88
H -1.81 0.57 1.92
H -1.42 -0.15 -0.80
H -0.59 1.19 -2.35
H 1.01 3.11 -1.07
H 0.83 4.96 -2.34
H 0.07 4.05 -3.65
H -1.18 4.72 -0.95
H -1.87 5.07 -2.54
H -2.13 2.73 -3.04
H -2.78 2.96 -0.06
H -3.84 3.42 -1.39
H -3.42 1.73 -1.15
H -2.29 -1.73 2.26
H -2.51 -1.68 0.51
H -0.68 -3.40 1.70

Rotational constants (GHz): 0.282, 0.142, 0.116

CN[C@@H]1C[C@@]2(F)CC[C@@]2(CC(N)=O)[C@]1([N+](=O)[O-])S(C)(=O)=O, C11H18FN3O5S:

39
CN[C@@H]1C[C@@]2(F)CC[C@@]2(CC(N)=O)[C@]1([N+](=O)[O-])S(C)(=O)=O
C -2.98 -0.45 2.40
N -1.88 0.34 1.87
C -0.96 -0.45 1.07
C 0.18 -1.14 1.82
C 1.23 -1.48 0.78
F 2.49 -1.30 1.30
C 1.05 -2.77 -0.01
C 0.37 -1.97 -1.14
C 0.89 -0.64 -0.50
C 2.15 -0.12 -1.19
C 1.99 0.22 -2.67
N 2.22 1.52 -2.99
O 1.76 -0.64 -3.50
C -0.26 0.31 -0.09
N -1.20 0.50 -1.26
O -0.75 1.12 -2.21
O -2.33 0.03 -1.19
S 0.23 2.01 0.45
C -1.24 2.96 0.29
O 1.20 2.57 -0.44
O 0.57 1.87 1.83
H -3.59 0.19 3.05
H -2.66 -1.32 2.98
H -3.61 -0.78 1.58
H -1.36 0.78 2.62
H -1.57 -1.21 0.57
H 0.63 -0.43 2.51
H -0.16 -2.01 2.38
H 2.02 -3.16 -0.32
H 0.48 -3.56 0.48
H 0.74 -2.13 -2.15
H -0.72 -2.06 -1.13
H 2.86 -0.94 -1.17
H 2.59 0.70 -0.64
H 2.00 1.77 -3.94
H 2.09 2.21 -2.28
H -2.04 2.44 0.81
H -0.99 3.90 0.78
H -1.45 3.12 -0.76

Rotational constants (GHz): 0.398, 0.311, 0.261

CN[C@@H]1C[C@@]2(F)CC[C@]2(CC(N)=O)[C@@]1([N+](=O)[O-])S(C)(=O)=O, C11H18FN3O5S:

39
CN[C@@H]1C[C@@]2(F)CC[C@]2(CC(N)=O)[C@@]1([N+](=O)[O-])S(C)(=O)=O
C 2.91 -2.47 -0.11
N 2.44 -1.17 0.34
C 1.15 -0.85 -0.22
C 1.01 -0.60 -1.78
C 0.20 0.68 -1.79
F 1.19 1.68 -1.59
C -0.91 1.44 -2.52
C -1.30 1.98 -1.09
C -0.68 0.65 -0.54
C -1.72 -0.51 -0.65
C -3.17 -0.06 -0.63
N -3.66 0.30 0.58
O -3.85 -0.04 -1.65
C 0.38 0.32 0.52
N 1.20 1.55 0.88
O 0.55 2.51 1.25
O 2.41 1.49 0.85
S -0.26 -0.27 2.15
C 1.05 0.04 3.28
O -1.39 0.54 2.49
O -0.43 -1.69 2.06
H 3.90 -2.65 0.30
H 2.97 -2.57 -1.20
H 2.24 -3.24 0.27
H 3.10 -0.44 0.12
H 0.52 -1.71 0.01
H 0.50 -1.43 -2.25
H 1.98 -0.46 -2.24
H -1.69 0.81 -2.93
H -0.57 2.17 -3.25
H -0.73 2.85 -0.82
H -2.36 2.14 -0.89
H -1.60 -1.03 -1.60
H -1.58 -1.24 0.14
H -3.05 0.38 1.38
H -4.59 0.65 0.62
H 1.95 -0.43 2.88
H 1.17 1.11 3.43
H 0.73 -0.44 4.20

Rotational constants (GHz): 0.401, 0.305, 0.256